Bond dissociation enthalpies, computed (gas phase, 298.15 K, from a machine-learned potential, ±2 kJ/mol)

c1nnc2c(n1)NCC2:

| bond | radicals formed | bond dissociation enthalpy (kJ/mol) |
| --- | --- | --- |
| C-H | [c]1nnc2c(n1)NCC2 + hydrogen atom, [H] | 457 |
| N-H | c1nnc2c(n1)[N]CC2 + hydrogen atom, [H] | 399 |
| C-H | [CH]1Cc2nncnc2N1 + hydrogen atom, [H] | 383 |
| C-H | [CH]1CNc2ncnnc21 + hydrogen atom, [H] | 358 |

CC(C)(S)CC1CC1:

| bond | radicals formed | bond dissociation enthalpy (kJ/mol) |
| --- | --- | --- |
| C-C | methyl radical, [CH3] + C[C](S)CC1CC1 | 347 |
| C-S | C[C](C)CC1CC1 + sulfanyl radical, [SH] | 306 |
| C-C | C[C](C)S + [CH2]C1CC1 | 334 |
| C-C | [CH2]C(C)(C)S + [CH]1CC1 | 406 |
| C-H | [CH2]C(C)(S)CC1CC1 + hydrogen atom, [H] | 422 |
| S-H | CC(C)([S])CC1CC1 + hydrogen atom, [H] | 367 |
| C-H | CC(C)(S)[CH]C1CC1 + hydrogen atom, [H] | 400 |
| C-H | CC(C)(S)C[C]1CC1 + hydrogen atom, [H] | 442 |
| C-H | CC(C)(S)CC1[CH]C1 + hydrogen atom, [H] | 456 |

C=CCC=C=CBr:

| bond | radicals formed | bond dissociation enthalpy (kJ/mol) |
| --- | --- | --- |
| C-C | vinyl radical, [CH]=C + [CH2]C=C=CBr | 361 |
| C-C | allyl radical, [CH2]C=C + [CH]=C=CBr | 269 |
| C-Br | [CH]=C=CCC=C + bromine atom, [Br] | 242 |
| C-H | [CH]=CCC=C=CBr + hydrogen atom, [H] | 468 |
| C-H | C=[C]CC=C=CBr + hydrogen atom, [H] | 456 |
| C-H | C=C[CH]C=C=CBr + hydrogen atom, [H] | 321 |
| C-H | C=CC[C]=C=CBr + hydrogen atom, [H] | 364 |
| C-H | C=CCC=C=[C]Br + hydrogen atom, [H] | 398 |

CC(C)(C)COC(=O)O:

| bond | radicals formed | bond dissociation enthalpy (kJ/mol) |
| --- | --- | --- |
| C-C | methyl radical, [CH3] + C[C](C)COC(=O)O | 369 |
| C-C | tert-butyl radical, C[C](C)C + [CH2]OC(=O)O | 370 |
| C-O | [CH2]C(C)(C)C + [O]C(=O)O | 383 |
| C-O | CC(C)(C)C[O] + O=[C]O | 424 |
| C-O | CC(C)(C)CO[C]=O + hydroxyl radical, [OH] | 467 |
| C-H | [CH2]C(C)(C)COC(=O)O + hydrogen atom, [H] | 429 |
| C-H | CC(C)(C)[CH]OC(=O)O + hydrogen atom, [H] | 416 |
| O-H | CC(C)(C)COC([O])=O + hydrogen atom, [H] | 460 |